Computed binding of pairs of molecules (isolated molecules, best geometry found, against the relaxed molecules far apart, machine-learned potential, ±0.1 kcal/mol):

pair,interaction energy (kcal/mol),closest contact
O=C=O with N#N,-0.9,C···N 3.13 Å